Proton affinities, computed (isolated molecules, 298.15 K, ±0.4 kcal/mol):

N#CCCOO

ion formed: atom; proton affinity (kcal/mol)
[NH+]#CCCOO: N; 190.8
N#CCCO[OH2+]: O; 174.1
N#CCC[OH+]O: O; 171.2

N#CCOO

[NH+]#CCOO: N; 182.3
N#CCO[OH2+]: O; 157.2
N#CC[OH+]O: O; 156.1

NC(=O)COO

NC(=[OH+])COO: O; 206.4

NCCOO

[NH3+]CCOO: N; 219.1

O=C(O)CCOO

OOCCC(O)=[OH+]: O; 200.4
O=C([OH2+])CCOO: O; 182.6

O=C(O)COO

OOCC(O)=[OH+]: O; 190.2
O=C([OH2+])COO: O; 171.8
O=C(O)C[OH+]O: O; 169.7

O=CCOO

OOCC=[OH+]: O; 185.9
O=CC[OH+]O: O; 168.8

OCCCOO

OOCCC[OH2+]: O; 200.3

OCCOO

OOCC[OH2+]: O; 192.0
OCC[OH+]O: O; 186.2

OOCBr

O[OH+]CBr: O; 164.0
[OH2+]OCBr: O; 164.0

OOCC1CC1

O[OH+]CC1CC1: O; 184.3
[OH2+]OCC1CC1: O; 179.0

OOCC1CCC1

O[OH+]CC1CCC1: O; 183.2
[OH2+]OCC1CCC1: O; 176.4